Calculated positions (Å), a relaxed molecule. Atoms in the order of the SMILES, hydrogens last

C=C[C@H](S/C=C\C(F)(F)F)S(C)(=O)=O

Bonds of each atom but hydrogen, with their lengths:
C1: C2 1.331, H15 1.082, H16 1.079
C2: C1 1.331, C3 1.501, H17 1.082
C3: C2 1.501, S4 1.803, S11 1.812, H18 1.093
S4: C3 1.803, C5 1.750
C5: S4 1.750, C6 1.334, H19 1.081
C6: C5 1.334, C7 1.488, H20 1.080
C7: C6 1.488, F8 1.339, F9 1.338, F10 1.340
F8: C7 1.339
F9: C7 1.338
F10: C7 1.340
S11: C3 1.812, C12 1.763, O13 1.435, O14 1.433
C12: S11 1.763, H21 1.086, H22 1.087, H23 1.086
O13: S11 1.435
O14: S11 1.433

Positions:
C1 -2.449 -1.861 -0.375
C2 -2.069 -0.842 -1.143
C3 -0.764 -0.107 -1.045
S4 0.284 -0.741 0.278
C5 1.830 -0.098 -0.230
C6 3.013 -0.292 0.355
C7 3.282 -1.098 1.576
F8 3.865 -0.357 2.527
F9 2.173 -1.625 2.108
F10 4.117 -2.113 1.315
S11 -1.078 1.672 -0.904
C12 -1.852 1.865 0.668
O13 -2.029 1.999 -1.927
O14 0.192 2.336 -0.876
H15 -1.820 -2.270 0.404
H16 -3.412 -2.323 -0.530
H17 -2.725 -0.464 -1.916
H18 -0.232 -0.163 -1.998
H19 1.787 0.543 -1.099
H20 3.891 0.173 -0.069
H21 -2.765 1.277 0.688
H22 -2.078 2.926 0.742
H23 -1.160 1.563 1.448